# Computed vibrations (gas phase, harmonic)

## O=C(F)/C=C/[C@H](O)CO, C5H7FO3

Harmonic vibrations (cm^-1): 45, 90, 105, 151, 180, 250, 258, 287, 355, 437, 486, 527, 603, 685, 729, 868, 904, 951, 997, 1016, 1064, 1097, 1143, 1183, 1227, 1248, 1274, 1306, 1332, 1373, 1433, 1457, 1515, 1712, 1865, 2985, 3024, 3079, 3172, 3239, 3808, 3868
Zero-point energy: 76.2 kcal/mol
Entropy at 298.15 K (vibrations below 60 cm^-1 counted as 60): 405.7 J/(mol K)
Rotational constants (GHz): 4.570, 0.641, 0.586

## CO[C@](C)(O)C(F)(F)F, C4H7F3O2

Harmonic vibrations (cm^-1): 79, 106, 175, 190, 220, 259, 326, 344, 366, 384, 431, 456, 519, 585, 604, 686, 775, 901, 969, 1079, 1104, 1181, 1189, 1203, 1227, 1237, 1238, 1354, 1408, 1442, 1477, 1497, 1507, 1515, 1525, 3038, 3073, 3111, 3158, 3162, 3168, 3803
Zero-point energy: 74.4 kcal/mol
Entropy at 298.15 K (vibrations below 60 cm^-1 counted as 60): 393.7 J/(mol K)
Rotational constants (GHz): 2.446, 1.321, 1.266